## Conformers of CS[C@H](Cl)Cc1ccc(N)cc1 (computed, isolated molecules, atoms numbered as in the SMILES, hydrogens last, ±0.004 eV)

conformer	shape	relative energy (eV)
1	C1-S2-C3-Cl4 -63°; S2-C3-C5-C6 -171°; C3-C5-C6-C7 -98°; C8-C9-N10-H21 -156°	0.000
2	C1-S2-C3-Cl4 -65°; S2-C3-C5-C6 -69°; C3-C5-C6-C7 -81°; C8-C9-N10-H21 -27°	0.004
3	C1-S2-C3-Cl4 -66°; S2-C3-C5-C6 58°; C3-C5-C6-C7 -88°; C8-C9-N10-H21 -26°	0.026
4	C1-S2-C3-Cl4 64°; S2-C3-C5-C6 -62°; C3-C5-C6-C7 104°; C8-C9-N10-H21 -27°	0.027
5	C1-S2-C3-Cl4 66°; S2-C3-C5-C6 -167°; C3-C5-C6-C7 -97°; C8-C9-N10-H21 156°	0.029